## Heats of reaction, calculated (gas phase, 298.15 K, ±3 kJ/mol)

reaction,type,heat of reaction (kJ/mol),Gibbs energy of reaction (kJ/mol)
CN(C=O)C(Cl)S(C)(=O)=O + Cl (hydrogen chloride) -> CN(C=O)CS(C)(=O)=O + ClCl (chlorine),reverse of the chlorination of a saturated carbon,98,97
CN(CS(C)(=O)=O)C(=O)O + O (water) -> CN(C=O)CS(C)(=O)=O + OO (hydrogen peroxide),reverse of the oxidation of the C(=O)-H group with hydrogen peroxide,341,338
CNCS(C)(=O)=O + O=CO (formic acid) -> CN(C=O)CS(C)(=O)=O + O (water),reverse of the hydrolysis of the C(=O)-N bond,-37,-30
CN(C=O)CS(=O)(=O)CCl + Cl (hydrogen chloride) -> CN(C=O)CS(C)(=O)=O + ClCl (chlorine),reverse of the chlorination of a saturated carbon,93,89
CNCS(C)=O + O=CO (formic acid) -> CN(C=O)CS(C)=O + O (water),reverse of the hydrolysis of the C(=O)-N bond,-34,-26
CN(CS(C)=O)C(=O)O + O (water) -> CN(C=O)CS(C)=O + OO (hydrogen peroxide),reverse of the oxidation of the C(=O)-H group with hydrogen peroxide,341,337
CN(C=O)C(Cl)S(C)=O + Cl (hydrogen chloride) -> CN(C=O)CS(C)=O + ClCl (chlorine),reverse of the chlorination of a saturated carbon,107,107
CN(C=O)CS(=O)CCl + Cl (hydrogen chloride) -> CN(C=O)CS(C)=O + ClCl (chlorine),reverse of the chlorination of a saturated carbon,100,97
O=CN(C[SiH3])CCl + Cl (hydrogen chloride) -> CN(C=O)C[SiH3] + ClCl (chlorine),reverse of the chlorination of a saturated carbon,125,122
CN(C[SiH3])C(=O)O + O (water) -> CN(C=O)C[SiH3] + OO (hydrogen peroxide),reverse of the oxidation of the C(=O)-H group with hydrogen peroxide,341,337
CN(C=O)C([SiH3])Cl + Cl (hydrogen chloride) -> CN(C=O)C[SiH3] + ClCl (chlorine),reverse of the chlorination of a saturated carbon,131,124
CNC[SiH3] + O=CO (formic acid) -> CN(C=O)C[SiH3] + O (water),reverse of the hydrolysis of the C(=O)-N bond,-37,-33